Calculated conformers of CC(C)O/N=C\[C@@H]1C[C@@H](CC[C@@H]2CS2)CC[C@]1(N)C(C)(C)C (isolated molecules, atoms numbered as in the SMILES, hydrogens last, ±0.4 kJ/mol)

conformer: shape, energy above the lowest (kJ/mol)
1: C1-C2-O4-N5 -72°; C2-O4-N5-C6 -180°; N5-C6-C7-C8 -103°; C8-C9-C10-C11 -175°; C9-C10-C11-C12 176°; C6 on C7 axial; C10 on C9 equatorial; N18 on C17 axial; C19 on C17 equatorial, 0.00
2: C1-C2-O4-N5 166°; C2-O4-N5-C6 178°; N5-C6-C7-C8 -103°; C8-C9-C10-C11 57°; C9-C10-C11-C12 176°; C6 on C7 axial; C10 on C9 equatorial; N18 on C17 axial; C19 on C17 equatorial, 3.14
3: C1-C2-O4-N5 72°; C2-O4-N5-C6 -173°; N5-C6-C7-C8 -102°; C8-C9-C10-C11 -175°; C9-C10-C11-C12 174°; C6 on C7 axial; C10 on C9 equatorial; N18 on C17 axial; C19 on C17 equatorial, 5.45
4: C1-C2-O4-N5 -72°; C2-O4-N5-C6 179°; N5-C6-C7-C8 -102°; C8-C9-C10-C11 58°; C9-C10-C11-C12 173°; C6 on C7 axial; C10 on C9 equatorial; N18 on C17 axial; C19 on C17 equatorial, 9.71
5: C1-C2-O4-N5 -73°; C2-O4-N5-C6 177°; N5-C6-C7-C8 -103°; C8-C9-C10-C11 -178°; C9-C10-C11-C12 -94°; C6 on C7 axial; C10 on C9 equatorial; N18 on C17 axial; C19 on C17 equatorial, 13.07